Geometry and vibrations of C=C(/C=C\[N+](=O)[O-])C1CCC1, C8H11NO2, computed (gas phase, Å, at the energy minimum)

Harmonic vibrations (cm^-1): 49, 61, 85, 140, 154, 193, 255, 303, 336, 412, 510, 553, 563, 640, 685, 741, 756, 788, 801, 840, 888, 914, 935, 944, 966, 971, 978, 1007, 1061, 1065, 1137, 1206, 1229, 1250, 1260, 1268, 1283, 1288, 1315, 1373, 1396, 1419, 1458, 1483, 1492, 1518, 1585, 1643, 1684, 3057, 3060, 3074, 3094, 3120, 3126, 3140, 3151, 3158, 3244, 3246
Zero-point energy: 113.4 kcal/mol
Entropy at 298.15 K (vibrations below 60 cm^-1 counted as 60): 425.7 J/(mol K)
Rotational constants (GHz): 1.625, 0.889, 0.658

22
C=C(/C=C\[N+](=O)[O-])C1CCC1
H -1.3229 -0.1502 0.6479
N -0.2993 2.5878 0.7362
C 0.7619 -0.3894 1.1761
O 0.4141 3.2019 1.5202
H -0.7325 -1.7463 -2.2187
H 0.7478 0.4393 1.8799
H -1.2631 -2.6198 0.3892
H 0.5259 1.6288 -2.4168
H 0.3449 -2.5049 -0.3590
C 0.1382 1.4380 -1.4224
C 0.1810 2.5146 -0.6317
H -0.3039 -1.7298 2.5320
C -0.4404 -0.7092 -2.2944
H 1.2127 -2.4599 1.9718
C -0.4169 -0.5269 0.1759
C 0.3976 -1.7935 1.7024
O -1.3768 2.0822 1.0149
C -0.3324 -2.0573 0.3683
C -0.2726 0.0490 -1.1981
H -0.3035 -0.3002 -3.2861
H 1.7160 -0.4023 0.6481
H 0.6242 3.4481 -0.9358